# Binding of pairs of molecules, computed (isolated molecules, best geometry found, against the relaxed molecules far apart, machine-learned potential, ±0.1 kcal/mol)

| pair | interaction energy (kcal/mol) |
| --- | --- |
| SN1CC1 with methanethiol, CS | -4.2 |
| N-methylacetamide, CNC(C)=O with dimethyl sulfoxide, CS(C)=O | -8.9 |
| tetramethylammonium, C[N+](C)(C)C with formaldehyde, C=O | -11.5 |
| uracil, O=c1cc[nH]c(=O)[nH]1 with dimethyl disulfide, CSSC | -8.5 |
| C#C[C@@H](Br)CC with chloromethane, CCl | -3.7 |
| methanethiol, CS with uracil, O=c1cc[nH]c(=O)[nH]1 | -7.7 |